# Electron affinities of radicals (computed, gas phase, 298.15 K, ±2 kJ/mol)

radical: anion; electron affinity (kJ/mol)
- CC(C)(C)[C](N)C(=O)NCS: CC(C)(C)[C-](N)C(=O)NCS; 109.8
- CCOC(=O)N[CH]C(=O)OC: CCOC(=O)N[CH-]C(=O)OC; 148.3
- CC(C)(C)C(N)C(=O)NC[S]: CC(C)(C)C(N)C(=O)NC[S-]; 249.9
- C#CC1=C[N]C(c2ccccc2)=N1: C#Cc1c[n-]c(-c2ccccc2)n1; 279.6
- CCOC(=O)[N]CC(=O)OC: CCOC(=O)[N-]CC(=O)OC; 279.9
- [C]#Cc1c[nH]c(-c2ccccc2)n1: [C-]#Cc1c[nH]c(-c2ccccc2)n1; 281.3
- CC(C)(C)C(N)C(=O)[N]CS: CC(C)(C)C(N)C(=O)[N-]CS; 314.4